# Electron affinities of radicals, calculated (isolated molecules, 298.15 K, ±2 kJ/mol)

radical                   anion                      electron affinity (kJ/mol)
C=Cc1cccc(C(=O)[N]CCN)c1  C=Cc1cccc(C(=O)[N-]CCN)c1  299.9
N#C[CH]C=CC(=O)CC(N)=O    N#C[CH-]C=CC(=O)CC(N)=O    300.2
N#CCC=CC(=O)[CH]C(N)=O    N#CCC=CC(=O)[CH-]C(N)=O    306.5
N#CCC=CC(=O)CC([NH])=O    N#CCC=CC(=O)CC([NH-])=O    336.2